# Conformers of COCO/C=C/[Si](C)(C)C, calculated (isolated molecules, atoms numbered as in the SMILES, hydrogens last, ±0.004 eV)

| conformer | shape | ΔE (eV) |
| --- | --- | --- |
| 1 | C1-O2-C3-O4 -64°; O2-C3-O4-C5 -72°; C3-O4-C5-C6 7°; C5-C6-Si7-C8 120° | 0.000 |
| 2 | C1-O2-C3-O4 64°; O2-C3-O4-C5 66°; C3-O4-C5-C6 -174°; C5-C6-Si7-C8 -119° | 0.016 |
| 3 | C1-O2-C3-O4 -65°; O2-C3-O4-C5 -69°; C3-O4-C5-C6 173°; C5-C6-Si7-C8 0° | 0.016 |
| 4 | C1-O2-C3-O4 -69°; O2-C3-O4-C5 180°; C3-O4-C5-C6 2°; C5-C6-Si7-C8 -1° | 0.058 |